## Bond dissociation enthalpy by substituent, calculated (isolated molecules, 298.15 K, ±0.6 kcal/mol)

substituent: molecule | product | bond dissociation enthalpy (kcal/mol)
- methoxy: COc1cccc(OCSC)c1 | COc1cccc([O])c1 + [CH2]SC | 57.9
- dimethylamino: CSCOc1cccc(N(C)C)c1 | [CH2]SC + CN(C)c1cccc([O])c1 | 58.4
- benzyl: CSCOc1cccc(Cc2ccccc2)c1 | [CH2]SC + [O]c1cccc(Cc2ccccc2)c1 | 58.7
- mercapto: CSCOc1cccc(S)c1 | [CH2]SC + [O]c1cccc(S)c1 | 59.4
- hydroxymethyl: CSCOc1cccc(CO)c1 | [CH2]SC + [O]c1cccc(CO)c1 | 59.5
- acetamido: CSCOc1cccc(NC(C)=O)c1 | [CH2]SC + CC(=O)Nc1cccc([O])c1 | 59.7
- phenyl: CSCOc1cccc(-c2ccccc2)c1 | [CH2]SC + [O]c1cccc(-c2ccccc2)c1 | 59.8
- vinyl: C=Cc1cccc(OCSC)c1 | C=Cc1cccc([O])c1 + [CH2]SC | 59.9
- chloro: CSCOc1cccc(Cl)c1 | [CH2]SC + [O]c1cccc(Cl)c1 | 60.2
- methoxycarbonyl: COC(=O)c1cccc(OCSC)c1 | COC(=O)c1cccc([O])c1 + [CH2]SC | 60.6
- cyano: CSCOc1cccc(C#N)c1 | [CH2]SC + N#Cc1cccc([O])c1 | 62.0
- nitro: CSCOc1cccc([N+](=O)[O-])c1 | [CH2]SC + [O]c1cccc([N+](=O)[O-])c1 | 62.4

- nitro: COCC(=O)Nc1cccc([N+](=O)[O-])c1 | CO[CH]C(=O)Nc1cccc([N+](=O)[O-])c1 + [H] | 88.6
- methylsulfonyl: COCC(=O)Nc1cccc(S(C)(=O)=O)c1 | CO[CH]C(=O)Nc1cccc(S(C)(=O)=O)c1 + [H] | 88.6
- formyl: COCC(=O)Nc1cccc(C=O)c1 | CO[CH]C(=O)Nc1cccc(C=O)c1 + [H] | 88.7
- carbamoyl: COCC(=O)Nc1cccc(C(N)=O)c1 | CO[CH]C(=O)Nc1cccc(C(N)=O)c1 + [H] | 88.7
- chloro: COCC(=O)Nc1cccc(Cl)c1 | CO[CH]C(=O)Nc1cccc(Cl)c1 + [H] | 88.8
- fluoro: COCC(=O)Nc1cccc(F)c1 | CO[CH]C(=O)Nc1cccc(F)c1 + [H] | 88.8
- methylthio: COCC(=O)Nc1cccc(SC)c1 | CO[CH]C(=O)Nc1cccc(SC)c1 + [H] | 88.8
- ethynyl: C#Cc1cccc(NC(=O)COC)c1 | C#Cc1cccc(NC(=O)[CH]OC)c1 + [H] | 88.9
- acetoxy: COCC(=O)Nc1cccc(OC(C)=O)c1 | CO[CH]C(=O)Nc1cccc(OC(C)=O)c1 + [H] | 88.9
- vinyl: C=Cc1cccc(NC(=O)COC)c1 | C=Cc1cccc(NC(=O)[CH]OC)c1 + [H] | 88.9
- cyclopropyl: COCC(=O)Nc1cccc(C2CC2)c1 | CO[CH]C(=O)Nc1cccc(C2CC2)c1 + [H] | 88.9
- ethyl: CCc1cccc(NC(=O)COC)c1 | CCc1cccc(NC(=O)[CH]OC)c1 + [H] | 89.0

- formyl: O=CC(O)C(=O)OCC(F)(F)F | O=C[CH]O + O=[C]OCC(F)(F)F | 70.6
- acetyl: CC(=O)C(O)C(=O)OCC(F)(F)F | CC(=O)[CH]O + O=[C]OCC(F)(F)F | 72.8
- nitro: O=C(OCC(F)(F)F)C(O)[N+](=O)[O-] | O=[C]OCC(F)(F)F + O=[N+]([O-])[CH]O | 75.9
- ethynyl: C#CC(O)C(=O)OCC(F)(F)F | C#C[CH]O + O=[C]OCC(F)(F)F | 76.3
- methylsulfonyl: CS(=O)(=O)C(O)C(=O)OCC(F)(F)F | CS(=O)(=O)[CH]O + O=[C]OCC(F)(F)F | 84.5
- mercapto: O=C(OCC(F)(F)F)C(O)S | O=[C]OCC(F)(F)F + O[CH]S | 85.9
- methylthio: CSC(O)C(=O)OCC(F)(F)F | CS[CH]O + O=[C]OCC(F)(F)F | 86.9
- acetoxy: CC(=O)OC(O)C(=O)OCC(F)(F)F | CC(=O)O[CH]O + O=[C]OCC(F)(F)F | 88.8
- amino: NC(O)C(=O)OCC(F)(F)F | N[CH]O + O=[C]OCC(F)(F)F | 89.2
- cyclopropyl: O=C(OCC(F)(F)F)C(O)C1CC1 | O=[C]OCC(F)(F)F + O[CH]C1CC1 | 90.2
- methyl: CC(O)C(=O)OCC(F)(F)F | C[CH]O + O=[C]OCC(F)(F)F | 91.2
- ethyl: CCC(O)C(=O)OCC(F)(F)F | CC[CH]O + O=[C]OCC(F)(F)F | 92.3